Computed tautomers (gas phase, 298.15 K, ±0.7 kcal/mol)

tautomer A: tautomer B | ΔH (A to B) (kcal/mol) | ΔG (A to B) (kcal/mol)
CC(C)C1CC(Cl)CCC1C(=O)O: CC(C)C1CC(Cl)CCC1=C(O)O | 25.4 | 25.0
CC#CCC(=O)CSC: CC#CCC(O)=CSC | 6.0 | 6.1
CC#CCC(=O)CSC: CC#CC=C(O)CSC | 3.9 | 4.0
NC(=O)c1cnc(Cc2ccccc2)nc1: N=C(O)c1cnc(Cc2ccccc2)nc1 | 11.4 | 11.7
NC(=O)c1cnc(Cc2ccccc2)nc1: NC(O)=c1cnc(=Cc2ccccc2)nc1 | 33.8 | 33.6
NC(=O)c1cnc(Cc2ccccc2)nc1: NC(=O)C1=CNC(=Cc2ccccc2)N=C1 | 15.8 | 15.8
NC(=O)c1cnc(Cc2ccccc2)nc1: NC(=O)C1C=NC(=Cc2ccccc2)N=C1 | 25.2 | 25.3